# Computed bond lengths and angles of NC[C@@H]1CC[C@@H]1Cl (isolated molecules, atoms numbered as in the SMILES, hydrogens last)

{"bond": "N1-C2", "length_angstrom": 1.462}
{"bond": "C2-C3", "length_angstrom": 1.519}
{"bond": "C3-C4", "length_angstrom": 1.551}
{"bond": "C4-C5", "length_angstrom": 1.548}
{"bond": "C5-C6", "length_angstrom": 1.531}
{"bond": "C6-Cl7", "length_angstrom": 1.788}
{"bond": "C6-C3", "length_angstrom": 1.544}

{"angle": "N1-C2-C3", "value_degrees": 113.1}
{"angle": "C2-C3-C4", "value_degrees": 114.9}
{"angle": "C2-C3-C6", "value_degrees": 117.0}
{"angle": "C4-C3-C6", "value_degrees": 87.0}
{"angle": "C3-C4-C5", "value_degrees": 89.5}
{"angle": "C4-C5-C6", "value_degrees": 87.6}
{"angle": "C5-C6-Cl7", "value_degrees": 118.3}
{"angle": "C5-C6-C3", "value_degrees": 90.4}
{"angle": "Cl7-C6-C3", "value_degrees": 118.8}